Electron affinities of radicals, computed (gas phase, 298.15 K, machine-learned potential, ±0.5 kcal/mol)

radical               anion                  electron affinity (kcal/mol)
CC(C)C1CCC(Br)CC1[S]  CC(C)C1CCC(Br)CC1[S-]  58.9